# Proton affinities (computed, isolated molecules, 298.15 K, ±0.02 eV)

## CC(CO)CCC=O

| ion formed | atom | proton affinity (eV) |
| --- | --- | --- |
| CC(C[OH2+])CCC=O | O | 9.142 |
| CC(CO)CCC=[OH+] | O | 9.099 |

## CC=CC=CN

| ion formed | atom | proton affinity (eV) |
| --- | --- | --- |
| CC=CC=C[NH3+] | N | 9.173 |

## OCc1ccnc(O)n1

| ion formed | atom | proton affinity (eV) |
| --- | --- | --- |
| OCc1ccnc(O)[nH+]1 | N | 9.540 |
| OCc1cc[nH+]c(O)n1 | N | 9.459 |
| OCc1ccnc([OH2+])n1 | O | 7.657 |

## CCCCC(C)CO

| ion formed | atom | proton affinity (eV) |
| --- | --- | --- |
| CCCCC(C)C[OH2+] | O | 8.357 |

## C1CC2CCSC2CN1

| ion formed | atom | proton affinity (eV) |
| --- | --- | --- |
| C1CC2CCSC2C[NH2+]1 | N | 9.975 |
| C1CC2CC[SH+]C2CN1 | S | 9.078 |

## NCCc1c[nH]cn1

| ion formed | atom | proton affinity (eV) |
| --- | --- | --- |
| NCCc1c[nH]c[nH+]1 | N | 10.402 |
| [NH3+]CCc1c[nH]cn1 | N | 10.344 |

## ON=CC1CCCC1

| ion formed | atom | proton affinity (eV) |
| --- | --- | --- |
| O[NH+]=CC1CCCC1 | N | 8.997 |
| [OH2+]N=CC1CCCC1 | O | 8.003 |

## CC(Cl)CC#N

| ion formed | atom | proton affinity (eV) |
| --- | --- | --- |
| CC(Cl)CC#[NH+] | N | 8.145 |

## N#CC=C=O

| ion formed | atom | proton affinity (eV) |
| --- | --- | --- |
| [NH+]#CC=C=O | N | 8.180 |
| N#CC=C=[OH+] | O | 5.813 |

## CSCNC1CCCC1

| ion formed | atom | proton affinity (eV) |
| --- | --- | --- |
| CSC[NH2+]C1CCCC1 | N | 9.817 |

## N#CN1CCOCC1

| ion formed | atom | proton affinity (eV) |
| --- | --- | --- |
| [NH+]#CN1CCOCC1 | N | 8.858 |
| N#C[NH+]1CCOCC1 | N | 8.194 |
| N#CN1CC[OH+]CC1 | O | 7.881 |